Computed deprotonation enthalpies (isolated molecules, 298.15 K, from a machine-learned potential, ±0.5 kcal/mol)

COC(CNC(C)=O)=NCCC(C)=O:

| ion formed | atom | deprotonation enthalpy (kcal/mol) |
| --- | --- | --- |
| COC(CNC(C)=O)=NC[CH-]C(C)=O | C | 346.2 |
| COC(C[N-]C(C)=O)=NCCC(C)=O | N | 348.8 |
| [CH2-]C(=O)CCN=C(CNC(C)=O)OC | C | 357.7 |
| [CH2-]C(=O)NCC(=NCCC(C)=O)OC | C | 365.1 |

COC(CO)=NCCC(=O)O:

| ion formed | atom | deprotonation enthalpy (kcal/mol) |
| --- | --- | --- |
| COC(CO)=NCCC(=O)[O-] | O | 332.8 |
| COC(CO)=NC[CH-]C(=O)O | C | 354.1 |
| COC(C[O-])=NCCC(=O)O | O | 354.9 |

COC(CO)=NCCC(C)=O:

| ion formed | atom | deprotonation enthalpy (kcal/mol) |
| --- | --- | --- |
| COC(CO)=NC[CH-]C(C)=O | C | 350.7 |
| [CH2-]C(=O)CCN=C(CO)OC | C | 352.6 |
| COC(C[O-])=NCCC(C)=O | O | 360.2 |

COC(CO)=NCc1cccs1:

| ion formed | atom | deprotonation enthalpy (kcal/mol) |
| --- | --- | --- |
| COC(C[O-])=NCc1cccs1 | O | 360.2 |